**Computed isomers (isolated molecules, 298.15 K)**

C11H11N5O2 (±0.012 eV)

isomer,ΔH relative to the lowest isomer listed (eV)
Cc1ncnnc1[C@@H](/C=N\O)Oc1ccccn1,0.000
Cc1ncnnc1[C@@H](/C=N/O)Oc1ccccn1,0.013

C4H4BBrN2O2 (±0.02 eV)

isomer,ΔH relative to the lowest isomer listed (eV)
OB(O)c1nccc(Br)n1,0.000
OB(O)c1ncc(Br)cn1,0.025

C10H12N2O (±0.01 eV)

isomer,ΔH relative to the lowest isomer listed (eV)
CC(=O)N/C=C\c1ccc(N)cc1,0.000
CC(=O)N/C=C/c1ccc(N)cc1,0.005

C9H13N3O (±0.02 eV)

isomer,ΔH relative to the lowest isomer listed (eV)
NCNC(=O)NCc1ccccc1,0.000
NC[C@@H](N)NC(=O)c1ccccc1,0.100
O[C@@H](c1cnccn1)[C@H]1CCCN1,1.211

C4H9NO2S (±0.008 eV)

isomer,ΔH relative to the lowest isomer listed (eV)
C/N=C/CS(C)(=O)=O,0.000
C/N=C\CS(C)(=O)=O,0.219

C5H7FO (±0.007 eV)

isomer,ΔH relative to the lowest isomer listed (eV)
O=CC/C=C/CF,0.000
O=CC/C=C\CF,0.078

C8H14O3 (±0.009 eV)

isomer,ΔH relative to the lowest isomer listed (eV)
CC[C@H]1C[C@@H](OC(=O)OC)C1,0.000
CC[C@H]1C[C@H](OC(=O)OC)C1,0.040

C12H11N5OS (±0.04 eV)

isomer,ΔH relative to the lowest isomer listed (eV)
CSc1c[nH]c([C@@H](O)c2ncnc3ncncc23)c1,0.000
O=C(Nc1ccnnc1)[C@@H]1CCSc2nccnc21,0.188
c1ccc2nc(CCCOc3nnsn3)ncc2c1,0.270
CSc1cnc(/N=N/c2cnccn2)cc1C(C)=O,1.593